Computed enthalpies of homolysis (gas phase, 298.15 K, machine-learned potential, ±0.6 kcal/mol)

**O=C(CC(F)(F)F)OCCc1ccccc1**

bond  radicals formed                       enthalpy of homolysis (kcal/mol)
C-C   [CH2]OC(=O)CC(F)(F)F + [CH2]c1ccccc1  78.4
C-H   O=C(CC(F)(F)F)OC[CH]c1ccccc1 + [H]    89.3
C-C   O=[C]OCCc1ccccc1 + [CH2]C(F)(F)F      92.4
C-O   [O]C(=O)CC(F)(F)F + [CH2]Cc1ccccc1    92.4
C-C   [CH2]C(=O)OCCc1ccccc1 + F[C](F)F      93.3
C-H   O=C(CC(F)(F)F)O[CH]Cc1ccccc1 + [H]    98.8
C-H   O=C([CH]C(F)(F)F)OCCc1ccccc1 + [H]    99.9
C-O   O=[C]CC(F)(F)F + [O]CCc1ccccc1        100.4
C-C   [CH2]COC(=O)CC(F)(F)F + [c]1ccccc1    103.9
C-H   O=C(CC(F)(F)F)OCCc1[c]cccc1 + [H]     112.2
C-H   O=C(CC(F)(F)F)OCCc1c[c]ccc1 + [H]     112.4
C-H   O=C(CC(F)(F)F)OCCc1cc[c]cc1 + [H]     113.0
C-F   O=C(C[C](F)F)OCCc1ccccc1 + [F]        126.6

**C#CCNC(=O)c1cccc(C=C)c1**

bond  radicals formed                    enthalpy of homolysis (kcal/mol)
C-N   C#C[CH2] + C=Cc1cccc(C([NH])=O)c1  81.2
C-H   C#C[CH]NC(=O)c1cccc(C=C)c1 + [H]   82.0
C-N   C#CC[NH] + C=Cc1cccc([C]=O)c1      96.3
C-C   C#CCN[C]=O + C=Cc1c[c]ccc1         101.6
C-H   C#CCNC(=O)c1cccc([C]=C)c1 + [H]    103.5
N-H   C#CC[N]C(=O)c1cccc(C=C)c1 + [H]    107.1
C-H   C#CCNC(=O)c1[c]c(C=C)ccc1 + [H]    110.5
C-H   [CH]=Cc1cccc(C(=O)NCC#C)c1 + [H]   110.9
C-H   C#CCNC(=O)c1[c]ccc(C=C)c1 + [H]    111.3
C-H   C#CCNC(=O)c1cc[c]c(C=C)c1 + [H]    112.4
C-H   C#CCNC(=O)c1c[c]cc(C=C)c1 + [H]    112.9
C-C   [C]#C + [CH2]NC(=O)c1cccc(C=C)c1   115.9
C-C   C#CCNC(=O)c1c[c]ccc1 + [CH]=C      116.1
C-H   [C]#CCNC(=O)c1cccc(C=C)c1 + [H]    133.7

**O=C(O)c1ccc(CCl)s1**

bond  radicals formed              enthalpy of homolysis (kcal/mol)
C-Cl  [CH2]c1ccc(C(=O)O)s1 + [Cl]  66.8
C-H   O=C(O)c1ccc([CH]Cl)s1 + [H]  83.3
C-C   O=C(O)c1cc[c]s1 + [CH2]Cl    104.4
C-O   O=[C]c1ccc(CCl)s1 + [OH]     108.2
O-H   [O]C(=O)c1ccc(CCl)s1 + [H]   110.6
C-C   O=[C]O + ClCc1cc[c]s1        111.1
C-H   O=C(O)c1c[c]c(CCl)s1 + [H]   116.1
C-H   O=C(O)c1[c]cc(CCl)s1 + [H]   116.9